Conformers of NCC[SiH3] (calculated, isolated molecules, atoms numbered as in the SMILES, hydrogens last, from a machine-learned potential, ±0.4 kJ/mol)

| conformer | shape | energy above the lowest (kJ/mol) |
| --- | --- | --- |
| 1 | H5-N1-C2-C3 -66°; N1-C2-C3-Si4 -50° | 0.00 |
| 2 | H5-N1-C2-C3 58°; N1-C2-C3-Si4 -179° | 1.93 |
| 3 | H5-N1-C2-C3 62°; N1-C2-C3-Si4 177° | 2.00 |
| 4 | H5-N1-C2-C3 -58°; N1-C2-C3-Si4 -68° | 4.54 |

13
NCC[SiH3] conformer 1, 0.00 kJ/mol
N -1.5886 -0.1107 -0.3440
C -0.6538 0.9754 -0.0512
C 0.7703 0.4878 -0.2880
Si 1.0997 -1.1442 0.5824
H -1.5582 -0.3428 -1.3286
H -2.5396 0.1620 -0.1371
H -0.8470 1.8856 -0.6297
H -0.7744 1.2319 1.0022
H 1.4859 1.2350 0.0601
H 0.9520 0.3649 -1.3598
H 0.5088 -1.1168 1.9354
H 2.5628 -1.3227 0.7212
H 0.5820 -2.3053 -0.1628

13
NCC[SiH3] conformer 2, 1.93 kJ/mol
N -1.0023 -1.7411 -1.0454
C 0.0495 -0.8270 -0.6118
C -0.3906 0.3041 0.3209
Si 1.0074 1.4463 0.8189
H -1.7303 -1.2272 -1.5250
H -1.4405 -2.1718 -0.2412
H 0.5072 -0.4058 -1.5083
H 0.8224 -1.4237 -0.1244
H -1.1711 0.8973 -0.1638
H -0.8381 -0.1181 1.2253
H 2.0557 0.6877 1.5326
H 0.5157 2.5212 1.7036
H 1.6149 2.0582 -0.3813

13
NCC[SiH3] conformer 3, 2.00 kJ/mol
N 0.7730 1.1327 1.7043
C 0.7170 0.1373 0.6339
C -0.5603 0.3050 -0.1767
Si -0.6903 -0.8746 -1.6218
H -0.0029 0.9961 2.3395
H 1.6172 1.0197 2.2500
H 0.7810 -0.8946 1.0006
H 1.5835 0.2991 -0.0094
H -0.6215 1.3338 -0.5382
H -1.4286 0.1520 0.4716
H -0.6593 -2.2739 -1.1464
H -1.9515 -0.6552 -2.3572
H 0.4427 -0.6775 -2.5500

13
NCC[SiH3] conformer 4, 4.54 kJ/mol
N 0.6801 -1.7068 -0.5152
C 0.9968 -0.6208 0.4045
C -0.1807 0.2714 0.8235
Si -0.8941 1.3259 -0.5485
H -0.0204 -2.3140 -0.1102
H 0.2859 -1.3482 -1.3749
H 1.7760 -0.0117 -0.0569
H 1.4445 -1.0676 1.2925
H 0.1417 0.9521 1.6176
H -0.9720 -0.3481 1.2549
H -1.3303 0.5056 -1.6992
H -2.0603 2.0876 -0.0596
H 0.1329 2.2746 -1.0285